Distorted molecules: calculated positions (nm) and forces (kJ/mol/nm, ±9); atoms in the order of the SMILES, hydrogens last

**CC(=O)[C@@H](C=O)CC#N**

Energy above the relaxed shape: 35.4 kJ/mol

atom	x (nm)	y (nm)	z (nm)	Fx (kJ/mol/nm)	Fy (kJ/mol/nm)	Fz (kJ/mol/nm)
C1	-0.0299	0.1872	-0.1374	-3	26	31
C2	-0.0483	0.1138	-0.0081	-8	-19	28
O3	-0.0963	0.1635	0.0910	3	-6	-26
C4	-0.0022	-0.0326	-0.0056	101	9	-4
C5	0.1501	-0.0345	0.0001	8	9	-17
O6	0.2202	-0.0061	-0.0934	-4	-7	10
C7	-0.0634	-0.1048	0.1139	5898	-283	273
C8	-0.0225	-0.2452	0.1176	106	-62	6
N9	0.0126	-0.3553	0.1174	-12	13	-1
H10	-0.0515	0.2926	-0.1233	6	-5	-5
H11	0.0713	0.1726	-0.1750	8	-4	-4
H12	-0.0979	0.1453	-0.2116	-15	-8	-16
H13	-0.0306	-0.0795	-0.0999	-6	4	-6
H14	0.1934	-0.0617	0.0980	-8	7	-10
H15	-0.0328	-0.0560	0.2064	98	-9	-9
H16	-0.1590	-0.0999	0.1106	-6173	338	-249

**C=C[C@@H](C#CC)N=C=O**

Energy above the relaxed shape: 427.0 kJ/mol

atom	x (nm)	y (nm)	z (nm)	Fx (kJ/mol/nm)	Fy (kJ/mol/nm)	Fz (kJ/mol/nm)
C1	0.1622	0.0778	-0.1357	-6116	12538	-17961
C2	0.2013	0.0262	-0.0437	4281	-9954	15089
C3	0.1233	-0.0244	0.0677	-4437	2481	2027
C4	-0.0240	0.0133	0.0497	-3578	-156	-289
C5	-0.1489	0.0308	0.0385	6291	-176	275
C6	-0.2763	0.0758	0.0033	-6780	-516	906
N7	0.1397	-0.1575	0.1115	-658	-2445	-925
C8	0.0600	-0.2512	0.0833	8305	11600	1484
O9	-0.0002	-0.3394	0.0830	-6999	-10189	-604
H10	0.2323	0.1268	-0.2091	-408	-1031	410
H11	0.0628	0.1270	-0.1579	706	-1346	736
H12	0.2902	-0.0130	-0.0193	3987	-542	-261
H13	0.1456	0.0438	0.1519	503	-535	38
H14	-0.3055	0.1047	-0.1031	1091	-248	1316
H15	-0.3543	-0.0164	0.0247	1715	1663	-702
H16	-0.3375	0.1501	0.0773	2095	-1145	-1538

**CCC/N=C(/CCC#N)OC**

Energy above the relaxed shape: 192.0 kJ/mol

atom	x (nm)	y (nm)	z (nm)	Fx (kJ/mol/nm)	Fy (kJ/mol/nm)	Fz (kJ/mol/nm)
C1	0.0578	0.3168	0.1003	-595	-1553	308
C2	-0.0399	0.2234	0.1791	3641	1332	3568
C3	0.0004	0.0759	0.1671	-3991	1868	-290
N4	-0.0307	0.0386	0.0259	670	247	2884
C5	0.0006	-0.0815	0.0082	-1180	684	-6652
C6	-0.0200	-0.1269	-0.1410	119	-4270	2369
C7	-0.0826	-0.0311	-0.2311	-3575	1948	2249
C8	-0.1094	-0.0860	-0.3594	1077	2149	4131
N9	-0.1224	-0.1232	-0.4632	-868	-2164	-5426
O10	0.0494	-0.1671	0.0878	1602	-1308	3267
C11	0.0950	-0.2964	0.0521	1005	-652	213
H12	0.0221	0.4182	0.1027	413	515	441
H13	0.0435	0.2862	-0.0008	396	-171	-1022
H14	0.1644	0.2975	0.1302	-1063	583	-175
H15	-0.1400	0.2420	0.1571	-1519	123	-544
H16	-0.0221	0.2602	0.2942	-707	-1080	-2271
H17	0.0977	0.0634	0.1950	2799	-348	266
H18	-0.0576	0.0203	0.2437	14	-87	-700
H19	-0.0928	-0.2218	-0.1270	1624	1662	-701
H20	0.0785	-0.1653	-0.1825	-1127	324	423
H21	-0.1913	0.0016	-0.1827	2570	-737	-1135
H22	-0.0263	0.0605	-0.2261	167	421	-678
H23	0.0089	-0.3548	0.0240	-35	-405	-257
H24	0.1421	-0.3420	0.1434	-615	661	-780
H25	0.1738	-0.2974	-0.0274	-819	256	515

**CC#C[C@@H](O)CCOC**

Energy above the relaxed shape: 48.5 kJ/mol

atom	x (nm)	y (nm)	z (nm)	Fx (kJ/mol/nm)	Fy (kJ/mol/nm)	Fz (kJ/mol/nm)
C1	-0.1646	0.0477	0.3073	-5	18	8
C2	-0.0584	0.0695	0.2095	-38	-2	31
C3	0.0305	0.0873	0.1299	129	39	-56
C4	0.1371	0.1082	0.0304	-6	-1272	-392
O5	0.2305	-0.0031	0.0298	3436	7754	4360
C6	0.0790	0.1240	-0.1105	-31	133	2
C7	-0.0121	0.0105	-0.1514	18	-48	15
O8	0.0602	-0.1114	-0.1457	-97	-59	-76
C9	-0.0224	-0.2221	-0.1741	13	30	-30
H10	-0.1581	-0.0525	0.3492	4	-5	-2
H11	-0.1571	0.1192	0.3890	6	-6	-5
H12	-0.2626	0.0590	0.2613	-1	-7	-2
H13	0.1899	0.2000	0.0561	328	-323	13
H14	0.1962	-0.0703	-0.0092	-3698	-6287	-3886
H15	0.1626	0.1318	-0.1802	-20	-6	23
H16	0.0218	0.2169	-0.1155	-15	14	-17
H17	-0.0979	0.0048	-0.0835	-15	7	1
H18	-0.0498	0.0261	-0.2531	6	19	-2
H19	0.0392	-0.3113	-0.1681	-5	13	5
H20	-0.1042	-0.2293	-0.1020	-3	-5	5
H21	-0.0646	-0.2142	-0.2747	-8	-10	5